Effects of one substituent, computed (gas phase, 298.15 K, from a machine-learned potential, ±0.6 kcal/mol)

**Bond dissociation enthalpy**

substituent: molecule; product; bond dissociation enthalpy (kcal/mol)
- 4-cyanophenyl: CC#CCSCc1ccc(C#N)cc1; CC#CCS[CH]c1ccc(C#N)cc1 + [H]; 84.0
- hydroxy: CC#CCSCO; CC#CCS[CH]O + [H]; 91.4
- propargyl: C#CCCSCC#CC; C#CC[CH]SCC#CC + [H]; 94.7
- 4-(trifluoromethyl)phenyl: CC#CCSCc1ccc(C(F)(F)F)cc1; CC#CCS[CH]c1ccc(C(F)(F)F)cc1 + [H]; 84.9
- chloromethyl: CC#CCSCCCl; CC#CCS[CH]CCl + [H]; 92.9
- H: CC#CCSC; [CH2]SCC#CC + [H]; 94.4
- methoxymethyl: CC#CCSCCOC; CC#CCS[CH]COC + [H]; 93.3
- methyl: CC#CCSCC; CC#CCS[CH]C + [H]; 93.6

substituent: molecule; product; bond dissociation enthalpy (kcal/mol)
- acetoxy: CCC(N)COC(C)=O; CC[CH]COC(C)=O + [NH2]; 87.3
- methoxycarbonyl: CCC(N)CC(=O)OC; CC[CH]CC(=O)OC + [NH2]; 87.5
- benzyl: CCC(N)CCc1ccccc1; CC[CH]CCc1ccccc1 + [NH2]; 86.4
- acetyl: CCC(N)CC(C)=O; CC[CH]CC(C)=O + [NH2]; 87.8
- ethyl: CCCC(N)CC; CC[CH]CCC + [NH2]; 85.4
- nitro: CCC(N)C[N+](=O)[O-]; CC[CH]C[N+](=O)[O-] + [NH2]; 86.1
- carbamoyl: CCC(N)CC(N)=O; CC[CH]CC(N)=O + [NH2]; 89.3
- mercapto: CCC(N)CS; CC[CH]CS + [NH2]; 85.6
- methoxy: CCC(N)COC; CC[CH]COC + [NH2]; 88.0
- methyl: CCC(N)CC; CC[CH]CC + [NH2]; 85.7
- dimethylamino: CCC(N)CN(C)C; CC[CH]CN(C)C + [NH2]; 87.0
- vinyl: C=CCC(N)CC; C=CC[CH]CC + [NH2]; 87.3
- methylsulfonyl: CCC(N)CS(C)(=O)=O; CC[CH]CS(C)(=O)=O + [NH2]; 85.1
- chloro: CCC(N)CCl; CC[CH]CCl + [NH2]; 85.7
- hydroxy: CCC(N)CO; CC[CH]CO + [NH2]; 88.9
- hydroxymethyl: CCC(N)CCO; CC[CH]CCO + [NH2]; 88.8
- formyl: CCC(N)CC=O; CC[CH]CC=O + [NH2]; 87.1
- methylthio: CCC(N)CSC; CC[CH]CSC + [NH2]; 85.9
- carboxy: CCC(N)CC(=O)O; CC[CH]CC(=O)O + [NH2]; 87.5
- fluoro: CCC(N)CF; CC[CH]CF + [NH2]; 87.2

**Proton affinity**

substituent: molecule; product; proton affinity (kcal/mol)
- 4-cyanophenyl: N#Cc1ccc(-c2cc[nH]n2)cc1; N#Cc1ccc(-c2cc[nH][nH+]2)cc1; 210.5
- dimethylphosphino: CP(C)c1cc[nH]n1; CP(C)c1cc[nH][nH+]1; 219.6
- methoxymethyl: COCc1cc[nH]n1; COCc1cc[nH][nH+]1; 221.7
- tert-butyl: CC(C)(C)c1cc[nH]n1; CC(C)(C)c1cc[nH][nH+]1; 221.6
- hydroxy: Oc1cc[nH]n1; Oc1cc[nH][nH+]1; 213.3
- methoxycarbonyl: COC(=O)c1cc[nH]n1; COC(=O)c1cc[nH][nH+]1; 213.5
- bromo: Brc1cc[nH]n1; Brc1cc[nH][nH+]1; 209.1
- phenyl: c1ccc(-c2cc[nH]n2)cc1; c1ccc(-c2cc[nH][nH+]2)cc1; 218.9
- methoxy: COc1cc[nH]n1; COc1cc[nH][nH+]1; 217.5
- cyclobutyl: c1cc(C2CCC2)n[nH]1; c1cc(C2CCC2)[nH+][nH]1; 220.8
- methylsulfinyl: CS(=O)c1cc[nH]n1; CS(=O)c1cc[nH][nH+]1; 212.4
- allyl: C=CCc1cc[nH]n1; C=CCc1cc[nH][nH+]1; 220.5
- cyclopropyl: c1cc(C2CC2)n[nH]1; c1cc(C2CC2)[nH+][nH]1; 220.6
- fluoromethyl: FCc1cc[nH]n1; FCc1cc[nH][nH+]1; 214.1
- acetoxy: CC(=O)Oc1cc[nH]n1; CC(=O)Oc1cc[nH][nH+]1; 218.7
- 4-methoxyphenyl: COc1ccc(-c2cc[nH]n2)cc1; COc1ccc(-c2cc[nH][nH+]2)cc1; 222.6
- ethyl: CCc1cc[nH]n1; CCc1cc[nH][nH+]1; 219.3
- 2-hydroxyethyl: OCCc1cc[nH]n1; OCCc1cc[nH][nH+]1; 224.5
- carboxymethyl: O=C(O)Cc1cc[nH]n1; O=C(O)Cc1cc[nH][nH+]1; 222.4
- 4-nitrophenyl: O=[N+]([O-])c1ccc(-c2cc[nH]n2)cc1; O=[N+]([O-])c1ccc(-c2cc[nH][nH+]2)cc1; 209.7